## Geometry, computed (isolated molecules, Å, at the energy minimum)

### C=CC/C=C(\O)C[Si](C)(C)C, C9H18OSi

29
C=CC/C=C(\O)C[Si](C)(C)C C9H18OSi
H -0.818 -0.540 1.966
C -0.062 -0.893 0.240
C -2.400 -1.783 0.524
H 2.280 0.702 -3.273
Si 1.406 1.182 -0.999
H -0.956 -2.146 -1.145
H -0.967 1.822 -0.748
H 2.829 2.279 -2.708
H 2.146 3.231 0.174
H -0.653 1.238 -2.381
H 1.354 2.106 1.288
C 1.197 -0.635 -0.509
H 3.015 1.818 0.771
H -2.526 -2.079 4.005
H -3.034 -2.468 -0.041
H -0.158 2.869 -1.919
H -1.744 -3.260 2.027
C -1.085 -1.638 -0.201
H -3.174 -0.709 2.945
C -2.668 -1.664 3.018
C -0.246 1.840 -1.567
H 3.597 0.813 -2.106
C 2.642 1.249 -2.401
C -2.252 -2.307 1.925
O -0.091 -0.207 1.425
H -2.931 -0.826 0.561
H 2.056 -0.931 0.100
C 2.039 2.179 0.444
H 1.205 -1.243 -1.414

Rotational constants (GHz): 1.962, 0.435, 0.412

### C=C[C@@H](CCO)O/C=C/CN, C8H15NO2

26
C=C[C@@H](CCO)O/C=C/CN C8H15NO2
H -2.187 2.289 0.264
H 1.456 1.701 -1.962
H -1.385 3.048 2.569
C 1.258 -2.922 -0.601
O -1.116 -0.143 0.326
C -0.463 1.059 -0.111
H 2.943 -3.925 -0.002
C -1.152 2.212 0.604
C -1.134 2.089 2.121
H 0.506 -3.644 -0.263
H 0.586 1.017 0.199
O -2.085 1.165 2.615
C 0.465 1.555 -2.374
H -1.981 0.367 2.090
H -0.123 1.823 2.455
H 1.466 -3.143 -1.649
C -0.558 1.205 -1.599
H 1.306 -0.733 -0.865
H 0.344 1.706 -3.437
C 0.701 -1.540 -0.478
H 2.367 -2.887 1.112
C -0.480 -1.327 0.102
N 2.529 -3.010 0.121
H -0.638 3.127 0.305
H -1.546 1.055 -2.019
H -1.079 -2.146 0.478

Rotational constants (GHz): 1.383, 0.595, 0.464

### C[Si](C)(C)/C=C/C=C/C(=O)O, C8H14O2Si

25
C[Si](C)(C)/C=C/C=C/C(=O)O C8H14O2Si
C 1.798 -2.103 1.885
H -3.051 1.487 -1.056
H 2.449 -1.423 2.437
H -4.506 4.573 -0.655
H -0.683 -2.736 -0.163
C 2.971 -1.181 -0.773
H 3.505 -2.126 -0.885
H 2.312 -3.061 1.802
C -3.017 3.527 -0.250
H 0.722 -3.559 -0.834
Si 1.392 -1.421 0.195
C -0.649 0.551 -0.119
H -0.740 2.598 0.625
O -2.494 4.417 0.374
H 3.637 -0.480 -0.268
H -0.001 -2.211 -1.706
H -1.207 -0.181 -0.696
C -1.271 1.850 0.047
C -2.464 2.181 -0.470
C 0.248 -2.584 -0.711
C 0.553 0.234 0.397
O -4.221 3.671 -0.846
H 0.895 -2.255 2.477
H 1.055 1.017 0.963
H 2.767 -0.789 -1.770

Rotational constants (GHz): 2.424, 0.281, 0.273

### C[Si](C)(C)/C=C\C=C/C(=O)O, C8H14O2Si

25
C[Si](C)(C)/C=C\C=C/C(=O)O C8H14O2Si
O 1.516 2.219 3.283
C -0.002 -3.201 -1.332
H -2.327 -0.011 -0.623
H -0.514 -3.515 -2.243
H -2.656 -1.382 -1.681
H 1.460 -0.551 -2.554
O 0.731 4.274 2.872
H 1.177 -1.816 1.042
H -0.101 -0.686 -3.366
H 1.059 -3.422 -1.453
C 0.122 1.411 0.763
C 0.650 -0.984 0.579
H -0.358 3.455 0.869
H -0.450 1.334 -0.155
H -0.379 -3.812 -0.511
H 1.218 4.417 3.693
C -2.109 -1.066 -0.791
H 1.330 0.269 2.145
H 0.230 0.682 -2.305
C 0.756 0.193 1.232
Si -0.279 -1.385 -1.001
C 0.388 -0.388 -2.436
H -2.501 -1.624 0.060
C 0.162 2.630 1.334
C 0.877 2.961 2.579

Rotational constants (GHz): 2.276, 0.359, 0.343

### O=S(=O)(O)OCCl, CH3ClO4S

10
O=S(=O)(O)OCCl CH3ClO4S
H 0.584 -0.815 1.648
O 1.377 -1.625 -1.354
H -0.490 2.233 -0.657
C -0.603 1.246 -0.230
S 0.478 -1.077 -0.427
Cl -0.600 1.431 1.548
H -1.539 0.768 -0.495
O 1.172 -1.180 0.970
O 0.496 0.499 -0.685
O -0.876 -1.481 -0.317

Rotational constants (GHz): 4.029, 1.279, 1.204